Calculated bonds broken and formed (gas phase, 298.15 K, bond dissociation enthalpies in kcal/mol, ±0.5 kcal/mol)

CC(C)CNCBr + hydrogen fluoride, F -> fluoromethane, CF + CCCNCBr
Broken: C-C in CC(C)CNCBr 88.7, F-H in hydrogen fluoride, F 136.3
Formed: C-F in fluoromethane, CF 110.3, C-H in CCCNCBr 98.8
ΔH = 225.0 - 209.1 = 15.9 kcal/mol

CC(C)CNCC(=O)O + hydrogen chloride, Cl -> CC(C)CNCCl + formic acid, O=CO
Broken: C-C in CC(C)CNCC(=O)O 84.8, Cl-H in hydrogen chloride, Cl 103.0
Formed: C-Cl in CC(C)CNCCl 81.8, C-H in formic acid, O=CO 98.4
ΔH = 187.8 - 180.2 = 7.6 kcal/mol

CC(C)CNCC(C)C + hydrogen chloride, Cl -> CC(C)CNCCl + propane, CCC
Broken: C-C in CC(C)CNCC(C)C 79.9, Cl-H in hydrogen chloride, Cl 103.0
Formed: C-Cl in CC(C)CNCCl 81.8, C-H in propane, CCC 98.4
ΔH = 182.9 - 180.2 = 2.7 kcal/mol